# Electron affinities of radicals, calculated (isolated molecules, 298.15 K, ±1.8 kJ/mol)

radical: anion | electron affinity (kJ/mol)
O=C([CH]Cl)C[SiH3]: O=C([CH-]Cl)C[SiH3] | 205
O=C(Cl)[CH]C1CC1: O=C(Cl)[CH-]C1CC1 | 223
O=C(C[N+](=O)[O-])[C](F)F: O=C(C[N+](=O)[O-])[C-](F)F | 240
O=C([CH][SiH3])CCl: O=C([CH-][SiH3])CCl | 263
O=C([CH][SiH3])[N+](=O)[O-]: O=C([CH-][SiH3])[N+](=O)[O-] | 332